## Geometry (calculated, gas phase, Å, at the energy minimum)

28
C10H15NO2
C 0.711 0.026 -0.372
N -2.272 -1.977 -0.177
C 1.449 2.155 0.497
H -2.535 -4.001 0.218
H -1.921 0.049 -0.217
O 0.689 3.045 2.638
C -2.606 -2.067 -1.589
H 0.389 3.976 0.890
C -1.446 -0.871 0.131
H -0.432 1.266 0.982
C 0.479 1.149 0.416
H 2.075 3.984 1.404
H -1.747 -2.342 -2.210
H 2.072 -0.977 -1.683
C 2.641 2.030 -0.200
H -0.857 -3.571 -0.163
O -0.167 -0.998 -0.520
H -1.286 -0.823 1.210
H 1.324 2.451 3.045
H -1.559 -3.132 1.406
C 2.867 0.902 -0.991
H 3.795 0.801 -1.535
C -1.769 -3.237 0.343
C 1.173 3.370 1.343
H -3.386 -2.814 -1.723
H 3.390 2.807 -0.131
C 1.914 -0.095 -1.078
H -2.988 -1.106 -1.932

Structure: CN(C)COc1cccc(CO)c1

32
C11H18N2O
N -0.977 2.503 1.941
H 1.683 2.663 2.312
C 1.357 1.856 1.676
H 1.781 -1.579 -1.961
H 0.048 -4.391 -0.559
H -1.412 4.330 2.811
H -0.054 4.401 1.672
C 1.947 -0.070 0.318
C -0.233 -2.529 -3.324
H 3.341 1.145 1.389
C -0.366 0.622 0.535
H -1.095 -1.904 -3.064
H -0.571 -3.333 -3.975
C -0.010 1.674 1.384
H 2.709 -0.722 -0.076
H -2.296 2.749 0.290
C 0.599 -0.240 0.016
C 2.298 0.991 1.150
H -1.363 -3.426 -1.030
H -2.935 3.172 1.891
H 0.484 -1.920 -3.873
C -0.544 3.792 2.441
H 1.594 -2.644 -0.537
H -0.821 -4.774 -2.048
H -2.739 1.485 1.448
C -0.485 -3.962 -1.406
C -2.299 2.475 1.352
H -1.390 0.437 0.254
O 0.117 -1.224 -0.791
C 1.070 -2.141 -1.352
H 0.145 3.671 3.274
N 0.416 -3.105 -2.159

Structure: CN(C)COc1cccc(N(C)C)c1

27
C10H13NO3
C 0.421 -0.804 0.607
H -2.739 1.419 -0.536
O -0.156 -1.958 1.076
H 1.140 -2.490 2.609
H 2.465 -1.209 1.190
C 0.683 -2.902 1.708
H 1.784 2.490 -0.830
H -2.191 0.919 -2.145
H 0.229 2.852 -2.781
C 1.379 1.576 -0.430
C -0.001 1.299 -0.520
O 0.339 -5.037 2.684
C -0.147 -4.108 2.107
H -1.592 -3.219 1.318
C -2.206 1.746 -1.426
C 1.776 -0.529 0.717
H 3.284 0.912 0.245
C 2.231 0.676 0.181
H -2.763 2.572 -1.858
H -1.143 3.865 -2.296
O -1.439 -4.063 1.765
N -0.878 2.210 -1.082
H 1.473 -3.245 1.037
H 0.336 3.898 -1.354
C -0.460 0.082 -0.003
C -0.327 3.252 -1.925
H -1.499 -0.203 -0.056

Structure: CN(C)c1cccc(OCC(=O)O)c1

26
C10H13NO2
C -1.361 0.698 1.926
O -3.393 -0.257 -1.922
C 0.802 1.489 2.767
H 1.010 2.444 2.269
H -1.671 1.047 2.906
H -1.722 1.405 1.170
H 2.354 -1.036 -2.582
O -0.129 -1.511 -2.461
C 0.690 0.176 0.732
H 1.747 1.057 3.090
C -0.065 -0.464 -0.272
N 0.082 0.562 1.918
C 2.642 -0.054 -0.678
C -2.271 -0.384 -2.342
C -1.513 -1.695 -2.289
C 1.908 -0.696 -1.660
H -1.756 -2.230 -1.369
H -1.844 -0.263 1.755
H 2.666 0.894 1.233
H 0.207 1.680 3.655
H -1.118 -0.624 -0.117
C 0.547 -0.890 -1.443
H 3.698 0.117 -0.833
H -1.839 -2.301 -3.135
C 2.056 0.389 0.503
H -1.726 0.448 -2.822

Structure: CN(C)c1cccc(OCC=O)c1

26
C9H14N2O
C -1.888 -0.392 0.808
H 0.345 -0.004 3.858
C 0.224 0.686 1.088
H -1.609 -0.589 -3.357
N 0.144 -0.983 -2.218
H 2.183 -0.500 -2.217
H 1.476 -0.814 -3.793
H -2.869 -0.641 1.188
H 1.638 2.553 3.315
C -0.896 -1.393 -3.140
C -1.528 -0.830 -0.453
H 1.156 0.728 -2.976
H -1.447 -2.244 -2.746
C -1.029 0.364 1.603
N 1.007 0.735 4.045
H -0.431 -1.707 -4.070
H -0.098 2.245 3.165
O 1.158 1.440 1.736
H 1.585 0.542 -0.522
C 0.892 1.796 3.095
H -1.356 0.697 2.576
H -2.234 -1.408 -1.028
C 0.604 0.252 -0.181
C -0.255 -0.519 -0.970
C 1.295 -0.350 -2.827
H 1.934 0.335 4.021

Structure: CN(C)c1cccc(OCN)c1

23
C10H9NO3
H -1.880 0.829 -0.805
H -0.471 -2.674 -2.672
C 0.344 0.963 2.477
O -1.462 0.303 1.162
H 2.032 1.589 3.624
O -0.744 -2.041 -0.119
H 0.279 0.715 -0.919
C -0.166 0.716 1.201
H -0.300 0.800 3.328
C 2.464 1.603 1.524
C -1.551 -2.660 -2.556
C 1.647 1.403 2.632
H -2.043 -2.662 -3.521
O -1.962 -1.443 -1.917
H -3.087 -0.110 0.070
C -2.018 0.014 -0.092
C 2.770 1.545 -0.903
N 3.425 1.697 -1.845
C -1.479 -1.277 -0.680
H 3.483 1.943 1.634
H -1.860 -3.516 -1.963
C 1.947 1.353 0.258
C 0.632 0.908 0.082

Structure: COC(=O)COc1cccc(C#N)c1